## Computed conformers (gas phase, atoms numbered as in the SMILES, hydrogens last, machine-learned potential, ±0.1 kcal/mol)

### CC(C)n1ccc(/C=N/c2cnccn2)c1

conformer: shape | relative energy (kcal/mol)
1: C1-C2-N4-C5 -61°; C6-C7-C8-N9 -2°; C8-N9-C10-C11 159° | 0.00
2: C1-C2-N4-C5 -117°; C6-C7-C8-N9 0°; C8-N9-C10-C11 180° | 0.13
3: C1-C2-N4-C5 -61°; C6-C7-C8-N9 -179°; C8-N9-C10-C11 -161° | 0.34
4: C1-C2-N4-C5 -118°; C6-C7-C8-N9 -180°; C8-N9-C10-C11 -180° | 0.41

### CC(C)n1ccc(/C=N\c2cnccn2)c1

1: C1-C2-N4-C5 -101°; C6-C7-C8-N9 -173°; C8-N9-C10-C11 88° | 0.00
2: C1-C2-N4-C5 -59°; C6-C7-C8-N9 176°; C8-N9-C10-C11 -92° | 0.18
3: C1-C2-N4-C5 -62°; C6-C7-C8-N9 0°; C8-N9-C10-C11 -99° | 0.49
4: C1-C2-N4-C5 58°; C6-C7-C8-N9 4°; C8-N9-C10-C11 91° | 0.54
5: C1-C2-N4-C5 125°; C6-C7-C8-N9 -1°; C8-N9-C10-C11 -95° | 0.61

### CC(C)n1ccc(SCNC(=O)c2ccccc2)c1

1: C1-C2-N4-C5 124°; C6-C7-S8-C9 82°; C7-S8-C9-N10 46°; S8-C9-N10-C11 76°; C9-N10-C11-O12 16° | 0.00
2: C1-C2-N4-C5 -102°; C6-C7-S8-C9 -80°; C7-S8-C9-N10 -45°; S8-C9-N10-C11 -76°; C9-N10-C11-O12 -15° | 0.13
3: C1-C2-N4-C5 70°; C6-C7-S8-C9 -82°; C7-S8-C9-N10 -51°; S8-C9-N10-C11 -82°; C9-N10-C11-O12 -16° | 0.60
4: C1-C2-N4-C5 -74°; C6-C7-S8-C9 79°; C7-S8-C9-N10 51°; S8-C9-N10-C11 87°; C9-N10-C11-O12 15° | 0.63
5: C1-C2-N4-C5 -57°; C6-C7-S8-C9 85°; C7-S8-C9-N10 -61°; S8-C9-N10-C11 -90°; C9-N10-C11-O12 -12° | 1.26

### CC(C)n1cccc1[P@](C)CN(C)C

1: C1-C2-N4-C5 -64°; C7-C8-P9-C10 10°; C8-P9-C11-N12 -78°; P9-C11-N12-C13 -76° | 0.00
2: C1-C2-N4-C5 -63°; C7-C8-P9-C10 7°; C8-P9-C11-N12 179°; P9-C11-N12-C13 75° | 0.89
3: C1-C2-N4-C5 -54°; C7-C8-P9-C10 35°; C8-P9-C11-N12 178°; P9-C11-N12-C13 -163° | 1.04
4: C1-C2-N4-C5 -68°; C7-C8-P9-C10 50°; C8-P9-C11-N12 178°; P9-C11-N12-C13 -163° | 1.23